**Conformers (calculated, gas phase, atoms numbered as in the SMILES, hydrogens last, from a machine-learned potential, ±0.1 kcal/mol)**

**NC[C@H]1CC[C@H]1CN**

conformer: shape | energy above the lowest (kcal/mol)
1: H9-N1-C2-C3 -74°; N1-C2-C3-C4 -177°; C5-C6-C7-N8 178°; C6-C7-N8-H21 176°; hydrogen bond N1-H···N8 2.20 Å | 0.00
2: H9-N1-C2-C3 160°; N1-C2-C3-C4 -52°; C5-C6-C7-N8 172°; C6-C7-N8-H21 172°; hydrogen bond N1-H···N8 2.21 Å | 0.82
3: H9-N1-C2-C3 -58°; N1-C2-C3-C4 74°; C5-C6-C7-N8 179°; C6-C7-N8-H21 -64° | 1.61
4: H9-N1-C2-C3 -57°; N1-C2-C3-C4 74°; C5-C6-C7-N8 -66°; C6-C7-N8-H21 -65° | 1.87
5: H9-N1-C2-C3 177°; N1-C2-C3-C4 -53°; C5-C6-C7-N8 172°; C6-C7-N8-H21 -70°; hydrogen bond N8-H···N1 2.27 Å | 1.93

**NC[C@H]1CC[C@@H]1CN**

1: H9-N1-C2-C3 -172°; N1-C2-C3-C4 -173°; C5-C6-C7-N8 -173°; C6-C7-N8-H21 70° | 0.00
2: H9-N1-C2-C3 -64°; N1-C2-C3-C4 -174°; C5-C6-C7-N8 -173°; C6-C7-N8-H21 78° | 1.80
3: H9-N1-C2-C3 177°; N1-C2-C3-C4 -171°; C5-C6-C7-N8 66°; C6-C7-N8-H21 -56° | 1.92
4: H9-N1-C2-C3 -180°; N1-C2-C3-C4 70°; C5-C6-C7-N8 70°; C6-C7-N8-H21 -180° | 2.19
5: H9-N1-C2-C3 64°; N1-C2-C3-C4 67°; C5-C6-C7-N8 68°; C6-C7-N8-H21 -58° | 2.44

**NC[C@H]1CC[C@@H]1Cc1ccccc1**

1: H14-N1-C2-C3 -58°; N1-C2-C3-C4 -178°; C5-C6-C7-C8 -174°; C6-C7-C8-C9 -68° | 0.00
2: H14-N1-C2-C3 178°; N1-C2-C3-C4 70°; C5-C6-C7-C8 -169°; C6-C7-C8-C9 97° | 0.26
3: H14-N1-C2-C3 178°; N1-C2-C3-C4 -171°; C5-C6-C7-C8 68°; C6-C7-C8-C9 -95° | 0.64
4: H14-N1-C2-C3 174°; N1-C2-C3-C4 -176°; C5-C6-C7-C8 -57°; C6-C7-C8-C9 -92° | 0.73
5: H14-N1-C2-C3 180°; N1-C2-C3-C4 71°; C5-C6-C7-C8 70°; C6-C7-C8-C9 -94° | 0.96